Heats of reaction (computed, gas phase, 298.15 K, ±0.6 kcal/mol)

reaction	type	ΔH (kcal/mol)	ΔG (kcal/mol)
O=CC=CC=CCF + Br ⇌ O=CCC(Br)C=CCF	addition of hydrogen bromide to the C=C bond	-9.1	1.3
O=CC=CC=CCF + BrBr ⇌ O=CC=CC(Br)C(Br)CF	addition of bromine to the C=C bond	-22.4	-10.7
O=CC=CC=CCF + [H][H] ⇌ O=CCCC=CCF	hydrogenation of the C=C bond	-21.7	-13.5
O=CC=CC=CCF + C ⇌ C=CCF + CC=CC=O	exchange of groups with methane	8.2	6.2